# Geometry, computed (isolated molecules, Å, at the energy minimum)

19
C4H7NO6S
H 0.108 -0.410 2.366
O -2.300 -1.258 2.050
C -0.116 -0.755 1.361
O 0.486 1.842 1.779
O 0.700 -2.036 -0.917
C -1.599 -0.613 1.109
O 1.421 2.050 -0.254
O 2.478 -0.357 -1.300
H -0.934 -0.029 -1.956
H 1.508 2.951 0.077
O -2.095 -0.019 0.189
S 1.119 -0.679 -1.048
H 0.328 -0.388 -3.185
H 0.373 1.159 -2.291
N 0.665 0.023 0.418
C 0.104 0.109 -2.244
C 0.836 1.359 0.733
H 0.153 -1.803 1.278
H -3.234 -1.146 1.834

Structure: CS(=O)(=O)N(CC(=O)O)C(=O)O

16
C3H6ClNO4S
S -0.239 0.629 -1.020
C -0.111 -1.755 0.336
O -1.138 1.722 -0.915
H 0.235 -1.712 -1.535
O 0.405 -2.283 -0.763
N -0.606 -0.417 0.225
Cl 0.045 0.834 2.533
H 1.662 1.848 -1.501
H -1.669 -0.659 1.965
O -0.193 -0.167 -2.212
C 1.393 1.185 -0.683
H -1.859 0.939 1.158
O -0.185 -2.337 1.376
H 2.054 0.323 -0.654
C -1.181 0.139 1.422
H 1.388 1.711 0.267

Structure: CS(=O)(=O)N(CCl)C(=O)O

18
C3H8N2O4S
H 0.245 0.017 2.282
C -0.648 -0.443 1.866
O -1.317 1.922 1.047
C 0.015 -0.597 -1.497
C 1.193 1.242 -0.434
O 2.164 0.878 -1.040
N 0.709 -1.713 -0.886
H 1.708 -1.576 -0.967
N -0.038 0.554 -0.581
H 0.471 -2.573 -1.359
H -1.010 -0.878 -1.710
H 0.486 -0.221 -2.402
S -1.239 0.573 0.560
H -0.423 -1.420 1.450
O -2.380 -0.041 -0.023
H -1.440 -0.487 2.609
O 1.203 2.290 0.376
H 0.303 2.472 0.707

Structure: CS(=O)(=O)N(CN)C(=O)O

24
C8H9NO5S
H 0.671 -0.085 3.046
C 1.496 0.614 2.942
C -2.533 -1.947 -1.401
O 0.941 3.329 0.257
C -2.059 -1.183 -0.343
C 0.003 -0.789 -1.557
H -2.130 -2.715 -3.366
H -2.652 -1.008 0.543
S 1.989 0.618 1.256
O -1.133 2.518 0.194
N 0.594 1.032 0.425
H -3.518 -2.387 -1.339
H 1.205 1.622 3.222
H 1.837 2.975 0.400
C -0.495 -1.548 -2.613
H 0.987 -0.352 -1.603
H 0.116 -1.687 -3.493
H 2.357 0.283 3.517
O -0.392 0.086 0.696
O 2.888 1.711 1.024
C -0.796 -0.620 -0.440
C -1.755 -2.128 -2.540
O 2.337 -0.699 0.868
C 0.041 2.361 0.303

Structure: CS(=O)(=O)N(Oc1ccccc1)C(=O)O

13
C2H5NO4S
H 2.192 -0.246 1.695
H -1.672 1.157 -2.734
H 1.857 -1.248 0.251
H 1.802 0.549 0.141
O -0.364 0.901 1.867
C 1.630 -0.322 0.768
N -0.835 -0.389 -0.254
O -0.057 1.568 -1.148
C -0.816 0.638 -1.167
S -0.064 -0.328 1.224
H -1.514 -1.127 -0.349
O -0.409 -1.578 1.816
O -1.751 0.426 -2.110

Structure: CS(=O)(=O)NC(=O)O

12
C2H4BrNO3S
C 1.898 0.717 0.299
H 1.487 1.723 0.312
H 2.283 0.451 -0.682
C -1.848 -0.196 -0.312
O 1.178 -1.775 0.488
H -3.099 -0.343 1.042
N -0.474 -0.002 -0.497
Br 0.075 -0.231 -2.264
O -2.144 -0.221 1.000
O -2.656 -0.279 -1.192
H 2.675 0.605 1.051
S 0.624 -0.450 0.756

Structure: C[S@](=O)N(Br)C(=O)O